# Conformers (computed, gas phase, atoms numbered as in the SMILES, hydrogens last, ±0.1 kcal/mol)

## CC(C)(C)CNC(=O)NC[N+](=O)[O-]

conformer: shape | energy above the lowest (kcal/mol)
1: C1-C2-C5-N6 -179°; C2-C5-N6-C7 -99°; C5-N6-C7-O8 -5°; N6-C7-N9-C10 -165°; C7-N9-C10-N11 73° | 0.00
2: C1-C2-C5-N6 -180°; C2-C5-N6-C7 99°; C5-N6-C7-O8 2°; N6-C7-N9-C10 -168°; C7-N9-C10-N11 75° | 0.40
3: C1-C2-C5-N6 57°; C2-C5-N6-C7 105°; C5-N6-C7-O8 169°; N6-C7-N9-C10 -169°; C7-N9-C10-N11 75° | 1.29

## CC(C)CNC(=O)NCCc1ccccc1

1: C1-C2-C4-N5 63°; C2-C4-N5-C6 81°; C4-N5-C6-O7 4°; N5-C6-N8-C9 166°; C6-N8-C9-C10 -67° | 0.00
2: C1-C2-C4-N5 -177°; C2-C4-N5-C6 88°; C4-N5-C6-O7 171°; N5-C6-N8-C9 -166°; C6-N8-C9-C10 68° | 0.22
3: C1-C2-C4-N5 64°; C2-C4-N5-C6 95°; C4-N5-C6-O7 10°; N5-C6-N8-C9 -168°; C6-N8-C9-C10 74° | 1.96
4: C1-C2-C4-N5 63°; C2-C4-N5-C6 105°; C4-N5-C6-O7 -7°; N5-C6-N8-C9 167°; C6-N8-C9-C10 170° | 1.96

## CC(C)CNC(=O)NCCl

1: C1-C2-C4-N5 177°; C2-C4-N5-C6 -76°; C4-N5-C6-O7 -7°; N5-C6-N8-C9 -1°; C6-N8-C9-Cl10 -72° | 0.00
2: C1-C2-C4-N5 -177°; C2-C4-N5-C6 78°; C4-N5-C6-O7 6°; N5-C6-N8-C9 163°; C6-N8-C9-Cl10 -83° | 0.40
3: C1-C2-C4-N5 62°; C2-C4-N5-C6 -97°; C4-N5-C6-O7 -7°; N5-C6-N8-C9 -2°; C6-N8-C9-Cl10 -71° | 0.55
4: C1-C2-C4-N5 174°; C2-C4-N5-C6 -172°; C4-N5-C6-O7 5°; N5-C6-N8-C9 0°; C6-N8-C9-Cl10 72° | 1.12
5: C1-C2-C4-N5 63°; C2-C4-N5-C6 -169°; C4-N5-C6-O7 6°; N5-C6-N8-C9 -1°; C6-N8-C9-Cl10 73° | 1.49